Reaction enthalpies from bond strengths (calculated, gas phase, 298.15 K, bond dissociation enthalpies in kJ/mol, ±1.8 kJ/mol):

O=CNC(=O)O + F → O=CN(F)C(=O)O + [H][H]
Broken: N-H in O=CNC(=O)O 496.7, F-H in F 570.3
Formed: N-F in O=CN(F)C(=O)O 306.3, H-H in [H][H] 435.4
ΔH = 1067.0 - 741.7 = 325.3 kJ/mol